**Reaction enthalpies from bond strengths (calculated, gas phase, 298.15 K, bond dissociation enthalpies in kJ/mol, from a machine-learned potential, ±2 kJ/mol)**

C=Cc1cnc(C=C)cn1 + hydrogen, [H][H] → ethylene, C=C + C=Cc1cnccn1; broken C-C in C=Cc1cnc(C=C)cn1 475, H-H in hydrogen, [H][H] 435; formed C-H in ethylene, C=C 462, C-H in C=Cc1cnccn1 452; ΔH 910 - 914 = -4 kJ/mol

CC(C)N1CCC(C(N)=O)CC1=O + chloromethane, CCl → CC1CCN(C(C)C)C(=O)C1 + NC(=O)Cl; broken C-C in CC(C)N1CCC(C(N)=O)CC1=O 358, C-Cl in chloromethane, CCl 350; formed C-C in CC1CCN(C(C)C)C(=O)C1 371, C-Cl in NC(=O)Cl 353; ΔH 708 - 724 = -16 kJ/mol